**Calculated enthalpies of isomers (isolated molecules, 298.15 K)**

C12H11ClO4 (±0.3 kcal/mol):

isomer: ΔH relative to the lowest isomer listed (kcal/mol)
O=C(O)C/C(O)=C\C(=O)Cc1ccc(Cl)cc1: 5.4
O=C(O)C/C(O)=C/C(=O)Cc1ccc(Cl)cc1: 0.0

C15H16N6S2 (±0.3 kcal/mol):

C[C@H](c1ccncn1)[C@H]1CC[C@H](Sc2ncc3n[nH]cc3n2)S1: 1.5
C[C@H](c1ccncn1)[C@@H]1CC[C@H](Sc2ncc3n[nH]cc3n2)S1: 0.9
C[C@H](c1ccncn1)[C@@H]1CC[C@@H](Sc2ncc3n[nH]cc3n2)S1: 0.8
C[C@H](c1ccncn1)[C@H]1CC[C@@H](Sc2ncc3n[nH]cc3n2)S1: 0.0

C12H12O2 (±0.2 kcal/mol):

C=Cc1cccc(/C=C/OC(C)=O)c1: 0.2
C=Cc1cccc(/C=C\OC(C)=O)c1: 0.0

C10H12BrN (±0.2 kcal/mol):

C/N=C(\CBr)Cc1ccccc1: 0.2
C/N=C(/CBr)Cc1ccccc1: 0.0

C6H6ClN3O (±0.5 kcal/mol):

C=CO/N=C\c1c[nH]c(Cl)n1: 67.2
C=Cn1nc(C(C)=O)nc1Cl: 35.6
CC(=O)Nc1cnncc1Cl: 25.9
NCc1cc(Cl)nc(C=O)n1: 21.5
CC(=O)Nc1cc(Cl)cnn1: 21.0
CC(=O)Nc1ccc(Cl)nn1: 20.4
Cc1cc(Cl)nnc1C(N)=O: 16.4
CC(=O)Nc1cnc(Cl)nc1: 5.6
CC(=O)Nc1cncc(Cl)n1: 2.6
CC(=O)Nc1ncc(Cl)cn1: 0.0

C13H20N4O2 (±0.3 kcal/mol):

O=C(N[C@H]1CCN[C@@H]2NCCC[C@@H]2C1)c1cnoc1: 2.4
O=C(N[C@H]1CCN[C@H]2NCCC[C@@H]2C1)c1cnoc1: 2.1
O=C(N[C@H]1CCN[C@H]2NCCC[C@H]2C1)c1cnoc1: 2.1
O=C(N[C@H]1CCN[C@@H]2NCCC[C@H]2C1)c1cnoc1: 0.0